**Conformers (calculated, gas phase, atoms numbered as in the SMILES, hydrogens last, ±0.4 kJ/mol)**

C#C[C@H]1C[C@H](c2ccccc2)CC[C@H]1F:

| conformer | shape | ΔE (kJ/mol) |
| --- | --- | --- |
| 1 | C4-C5-C6-C7 -62°; C2 on C3 axial; C6 on C5 equatorial; F15 on C14 equatorial | 0.0 |
| 2 | C4-C5-C6-C7 116° | 23.0 |
| 3 | C4-C5-C6-C7 -55° | 28.0 |

C#C[C@H]1C[C@H](c2ccccc2)CC[C@@H]1F:

| conformer | shape | ΔE (kJ/mol) |
| --- | --- | --- |
| 1 | C4-C5-C6-C7 117°; C2 on C3 axial; C6 on C5 equatorial; F15 on C14 axial | 0.0 |
| 2 | C4-C5-C6-C7 109° | 28.3 |